# Conformers of OB(O)[C@H]1C[C@H](/C=N\[C@@H]2CCC[C@H]3[C@@H]2CC[C@H]2CCC[C@H]23)CS1, calculated (isolated molecules, atoms numbered as in the SMILES, hydrogens last, machine-learned potential, ±0.004 eV)

{"conformer": "1", "shape": "H24-O1-B2-O3 -178°; O1-B2-O3-H25 -1°; O1-B2-C4-C5 -120°; C5-C6-C7-N8 119°; C7-N8-C9-C10 -85°", "energy_above_the_lowest_ev": 0.000}
{"conformer": "2", "shape": "H24-O1-B2-O3 2°; O1-B2-O3-H25 -5°; O1-B2-C4-C5 -16°; C5-C6-C7-N8 131°; C7-N8-C9-C10 -87°", "energy_above_the_lowest_ev": 0.165}